Calculated tautomeric equilibria (gas phase, 298.15 K, machine-learned potential, ±1.7 kJ/mol)

| tautomer A | tautomer B | ΔH (A to B) (kJ/mol) | ΔG (A to B) (kJ/mol) |
| --- | --- | --- | --- |
| C=C(O)NCC(N)CF | CC(=O)NCC(N)CF | -104.7 | -111.6 |
| CC(O)=NCC(N)CF | CC(=O)NCC(N)CF | -50.5 | -56.0 |